## Geometry, calculated (gas phase, Å, at the energy minimum)

### C#CC[C@@H](Br)C[C@H]1CO1, C7H9BrO

18
C#CC[C@@H](Br)C[C@H]1CO1
C 1.1290 -1.4138 -0.4537
C 0.5310 -0.0393 -0.4800
H 2.8932 -2.5549 0.2185
C 2.2147 -1.7487 0.4635
H 2.6022 -0.9816 1.1223
H 1.0265 -2.0004 -1.3593
H -1.4040 -0.7413 0.1441
C -1.6152 1.3209 -0.4733
Br -1.5134 -0.8112 -2.3223
C -0.9813 -0.0621 -0.5919
H -1.2007 1.9758 -1.2413
H -2.6864 1.2457 -0.6554
C -1.1881 2.3343 1.9566
H -1.0250 2.7302 2.9281
H 0.7795 0.4688 0.4546
C -1.3854 1.8945 0.8521
H 0.9512 0.5400 -1.3053
O 0.8721 -2.1570 0.7425

Rotational constants (GHz): 1.031, 0.911, 0.514

### CN[C@@H]1CC[C@@H]1O[C@@H](CNN)NO, C7H18N4O2

31
CN[C@@H]1CC[C@@H]1O[C@@H](CNN)NO
H 0.9418 -1.2627 3.8187
H -1.8303 -0.1579 -1.6113
C -1.6504 0.9131 -1.5938
H -1.1741 1.1976 -2.5337
H -2.1316 3.3576 -1.1044
H -2.9964 3.2668 -2.4828
H 3.4043 -1.9252 0.2380
H -0.5004 2.3397 -0.4416
H 3.0097 -0.2061 0.4855
C 0.7270 -0.6950 -0.7925
H -1.9726 1.6452 1.0737
H -1.1506 -0.8025 1.3941
H -3.4431 1.2314 -0.6874
H 2.1586 -1.8770 -1.9483
H 0.9862 -2.4967 0.3624
H 1.1300 -2.7284 2.8566
H 2.5409 -0.1376 -1.9581
O -1.8383 -0.2924 0.9163
H -0.1287 -1.1193 -1.3101
C 2.6621 -1.1495 0.0659
C -0.6964 1.2644 -0.4442
N -2.9569 1.5419 -1.5165
H 2.4210 -1.5195 2.8749
H 0.7549 -0.0029 1.8330
C 1.3346 -1.6586 2.8851
N -1.2171 0.9963 0.8822
N 0.6669 -1.0117 1.7634
C 1.1975 -1.4315 0.4898
N -2.9710 2.9661 -1.5185
O 0.5926 0.7090 -0.6243
C 2.1297 -0.9543 -1.3720

Rotational constants (GHz): 1.424, 0.470, 0.389

### CN[C@@H]1CC[C@H]1O[C@@H](CNN)NO, C7H18N4O2

31
CN[C@@H]1CC[C@H]1O[C@@H](CNN)NO
H 0.7686 0.7165 -2.7292
H -2.2468 0.9384 0.1383
C -0.3614 -2.3057 -1.1627
H 0.6238 0.0920 2.7105
N -1.0840 0.8663 3.2931
H -0.4341 -1.0330 3.1880
H -2.8630 1.3041 2.3535
H 2.8437 1.7912 -2.5425
H 0.6172 -1.6784 -3.0237
H 3.1238 0.0402 -2.5092
C -1.4754 0.6465 0.8598
H -1.5405 0.9416 4.1898
H -2.5090 -0.4352 2.3753
H 0.2236 1.9598 -0.9384
C -2.0669 0.5630 2.2657
O -0.4817 2.3718 -0.3967
C 0.8729 -1.8716 -1.9808
H -0.0726 -2.8544 -0.2680
N -0.3975 1.6067 0.8055
H -0.5042 2.2701 1.5632
H 3.1087 0.9730 -1.0040
N -0.0584 -0.1183 3.4287
N 1.2089 0.7044 -1.8159
C -0.5967 -0.8356 -0.7949
C 2.6500 0.8771 -1.9862
H -1.1616 -2.8344 -1.6727
H 1.4844 -0.6475 -0.2676
H 1.7561 -2.5030 -1.9405
H -1.2762 -0.3338 -1.4963
O -1.0290 -0.6611 0.5264
C 0.8773 -0.5503 -1.1683

Rotational constants (GHz): 1.132, 0.513, 0.435

### CN[C@@H]1CC[C@H]1O[C@H](CNN)NO, C7H18N4O2

31
CN[C@@H]1CC[C@H]1O[C@H](CNN)NO
H -0.9381 -1.3845 -0.5908
H -3.6583 0.2497 0.9873
H -1.7389 0.6539 3.6294
C -1.4375 0.8698 2.6077
H 0.9739 1.0109 -1.4566
H -2.5336 0.6253 -0.3251
H -3.5634 -0.7945 -0.4402
H 1.2957 -0.8363 -2.8508
H 1.4281 -2.3718 -1.0443
H 0.6738 1.1482 3.1282
H -2.3351 -1.8016 1.3042
H 0.0402 2.5514 2.2373
H 1.6963 0.9379 -4.0988
C 1.7557 -0.5810 -0.2102
C 0.1044 0.5888 1.1321
H 2.7185 1.0544 -1.1901
C -2.9812 -0.1855 0.2484
H -0.2474 1.0943 0.2288
N 2.5195 0.5622 -3.6381
H 3.0396 0.0363 -4.3257
C -1.0001 -0.3250 1.7210
O 1.4089 0.0896 0.9854
N 2.1480 -0.3488 -2.5967
H 2.7411 -1.0008 -0.0050
C -0.0391 1.4766 2.3743
C 1.8748 0.3941 -1.3767
N -1.9261 -1.0104 0.8279
H -2.2081 1.4699 2.1275
H -0.5001 -1.0789 2.3280
N 0.9074 -1.7322 -0.4559
O -0.2190 -1.3619 -1.2625

Rotational constants (GHz): 1.288, 0.469, 0.409

### Cc1ccc(/C=C/C(=O)CCO)cc1, C12H14O2

28
Cc1ccc(/C=C/C(=O)CCO)cc1
H -0.7064 2.8415 -1.8606
H 1.9824 -1.2724 0.3354
H 0.1127 -5.2535 2.3590
C 0.9992 -1.6978 0.4805
C 1.0188 2.6632 -0.6227
H 1.7785 -3.6114 1.0185
H -2.4828 -3.2753 0.9837
O 0.7199 5.0327 -2.4158
H -0.9980 3.2098 -0.1666
C 1.0235 1.2493 -0.2162
H -2.2866 -0.9205 0.2940
C 0.8838 -3.0221 0.8645
C -0.3688 -3.6166 1.0548
H -0.0960 -5.7110 0.6748
H -1.0406 0.9433 -0.3547
H -1.0579 5.2745 -1.5011
O 2.0749 3.2772 -0.6712
H 0.3239 5.3179 -0.4034
H 1.5932 4.7130 -2.1687
C -1.3920 -1.5088 0.4539
C -0.0819 0.4916 -0.1246
C -1.5027 -2.8389 0.8436
C -0.0943 4.8191 -1.2816
C -0.1430 -0.9137 0.2713
C -0.4737 -5.0579 1.4619
C -0.2861 3.3419 -0.9851
H 2.0064 0.8590 0.0140
H -1.5064 -5.3340 1.6626

Rotational constants (GHz): 2.717, 0.221, 0.207